Calculated enthalpies of isomers (isolated molecules, 298.15 K):

C12H20F3N3O3S (±1.3 kJ/mol)

isomer,relative enthalpy (kJ/mol)
C[C@]1(C(N)=O)SCC[C@H]2NCN[C@H](O)[C@]21[C@H](CO)C(F)(F)F,22.1
C[C@]1(C(N)=O)SCC[C@H]2NCN[C@@H](O)[C@@]21[C@@H](CO)C(F)(F)F,13.2
C[C@]1(C(N)=O)SCC[C@H]2NCN[C@H](O)[C@@]21[C@@H](CO)C(F)(F)F,4.7
C[C@]1(C(N)=O)SCC[C@H]2NCN[C@H](O)[C@@]21[C@H](CO)C(F)(F)F,0.0

C5H8O4S (±0.8 kJ/mol)

isomer,relative enthalpy (kJ/mol)
CC(=O)/C=C(/O)S(C)(=O)=O,32.2
CC(=O)/C=C(\O)S(C)(=O)=O,0.0

C9H11NO2 (±2 kJ/mol)

isomer,relative enthalpy (kJ/mol)
CCc1ccncc1C(=O)OC,68.6
CCc1cccc(C(=O)OC)n1,62.7
CCc1cnccc1OC(C)=O,60.9
CCc1cccc(OC(C)=O)n1,39.0
CC(C)c1cnccc1C(=O)O,34.0
CC(C)c1cccc(C(=O)O)n1,0.0

C15H22N2O3 (±1.3 kJ/mol)

isomer,relative enthalpy (kJ/mol)
CC(=O)N[C@H]1CCN[C@H](Oc2cccc(CCO)c2)C1,26.1
CC(=O)N[C@H]1CCN[C@@H](Oc2cccc(CCO)c2)C1,0.0

C5H6N2O2 (±1.7 kJ/mol)

isomer,relative enthalpy (kJ/mol)
C/C(=C/[N+](=O)[O-])CC#N,378.4
N#CC(=O)/C=C/[C@H](N)O,162.8
N#CC[C@](O)(C#N)CO,125.9
N#CCCC(O)(O)C#N,98.9
N#CCOC(=O)/C=C\N,78.8
CC(=O)NCC(=O)C#N,73.8
N#CC/C(O)=C/C(N)=O,10.3
CC(=O)NC(=O)CC#N,0.0

C5H10N2O2S (±0.8 kJ/mol)

isomer,relative enthalpy (kJ/mol)
CC(=O)N[C@H]1N[C@H]1[S@](C)=O,5.7
CC(=O)N[C@H]1N[C@@H]1[S@](C)=O,4.1
CC(=O)N[C@H]1N[C@H]1[S@@](C)=O,3.8
CC(=O)N[C@H]1N[C@@H]1[S@@](C)=O,0.0

C14H12O (±1 kJ/mol)

isomer,relative enthalpy (kJ/mol)
C(=C\c1ccccc1)/Oc1ccccc1,1.8
C(=C/c1ccccc1)/Oc1ccccc1,0.0

C12H22S2 (±3 kJ/mol)

isomer,relative enthalpy (kJ/mol)
C1CSCC[C@H]2CCCSCC[C@H]2C1,6.7
C1CCC[C@H]2SCCCSC[C@@H]2CC1,0.0